Calculated reaction enthalpies from bond strengths (gas phase, 298.15 K, bond dissociation enthalpies in kcal/mol, machine-learned potential, ±0.5 kcal/mol)

NCc1cc(=O)cco1 + methane (C) -> Cc1cc(=O)cco1 + methylamine (CN); broken C-C in NCc1cc(=O)cco1 98.7, C-H in methane (C) 104.7; formed C-C in Cc1cc(=O)cco1 107.3, C-H in methylamine (CN) 92.7; ΔH 203.4 - 200.0 = 3.4 kcal/mol

C#CCCCOP(=O)(O)O + water (O) -> C#CCCC(O)OP(=O)(O)O + hydrogen ([H][H]); broken C-H in C#CCCCOP(=O)(O)O 98.1, O-H in water (O) 118.6; formed C-O in C#CCCC(O)OP(=O)(O)O 100.6, H-H in hydrogen ([H][H]) 104.1; ΔH 216.7 - 204.7 = 12.0 kcal/mol